Reaction energies, computed (isolated molecules, 298.15 K, ±0.6 kcal/mol):

reaction: type | ΔH (kcal/mol)
- OB(O)C1CCC(O)C1 ⇌ OB(O)C1CC=CC1 + water, O: loss of water | 13.1